# Effects of one substituent, computed (gas phase, 298.15 K, from a machine-learned potential, ±0.5 kcal/mol)

## Bond dissociation enthalpy

substituent: molecule; product; bond dissociation enthalpy (kcal/mol)
allyl: C=CCC(O)(C#N)CC; C=CC[C](O)CC + [C]#N; 114.0
H: CCC(O)C#N; CC[CH]O + [C]#N; 114.2
acetamido: CCC(O)(C#N)NC(C)=O; CC[C](O)NC(C)=O + [C]#N; 107.9
carbamoyl: CCC(O)(C#N)C(N)=O; CC[C](O)C(N)=O + [C]#N; 101.4
mercapto: CCC(O)(S)C#N; CC[C](O)S + [C]#N; 107.7
2-oxopropyl: CCC(O)(C#N)CC(C)=O; CC[C](O)CC(C)=O + [C]#N; 112.6

## Deprotonation enthalpy

substituent: molecule; product; deprotonation enthalpy (kcal/mol)
methyl: CC(O)C(=O)OC[N+](=O)[O-]; CC(O)C(=O)O[CH-][N+](=O)[O-]; 347.2
cyano: N#CC(O)C(=O)OC[N+](=O)[O-]; N#CC(O)C(=O)O[CH-][N+](=O)[O-]; 339.9
H: O=C(CO)OC[N+](=O)[O-]; O=C(CO)O[CH-][N+](=O)[O-]; 344.7
hydroxy: O=C(OC[N+](=O)[O-])C(O)O; O=C(O[CH-][N+](=O)[O-])C(O)O; 336.2
nitro: O=C(OC[N+](=O)[O-])C(O)[N+](=O)[O-]; O=C(O[CH-][N+](=O)[O-])C(O)[N+](=O)[O-]; 331.1
fluoro: O=C(OC[N+](=O)[O-])C(O)F; O=C(O[CH-][N+](=O)[O-])C(O)F; 339.0
vinyl: C=CC(O)C(=O)OC[N+](=O)[O-]; C=CC(O)C(=O)O[CH-][N+](=O)[O-]; 347.7
ethyl: CCC(O)C(=O)OC[N+](=O)[O-]; CCC(O)C(=O)O[CH-][N+](=O)[O-]; 347.6

methoxy: COCC(=O)Cc1ccccc1; COCC(=O)[CH-]c1ccccc1; 347.4
aminomethyl: NCCC(=O)Cc1ccccc1; NCCC(=O)[CH-]c1ccccc1; 350.2
ethynyl: C#CCC(=O)Cc1ccccc1; C#CCC(=O)[CH-]c1ccccc1; 346.4
methylsulfonyl: CS(=O)(=O)CC(=O)Cc1ccccc1; CS(=O)(=O)CC(=O)[CH-]c1ccccc1; 336.1
chloro: O=C(CCl)Cc1ccccc1; O=C([CH-]c1ccccc1)CCl; 342.9
methylthio: CSCC(=O)Cc1ccccc1; CSCC(=O)[CH-]c1ccccc1; 346.0
acetoxy: CC(=O)OCC(=O)Cc1ccccc1; CC(=O)OCC(=O)[CH-]c1ccccc1; 344.4
silyl: O=C(C[SiH3])Cc1ccccc1; O=C([CH-]c1ccccc1)C[SiH3]; 345.3